Calculated effects of one substituent (gas phase, 298.15 K, machine-learned potential, ±0.5 kcal/mol)

**Bond dissociation enthalpy**

substituent      molecule                product                         bond dissociation enthalpy (kcal/mol)
bromo            CC(CBr)CC(=O)O          C[CH]CBr + [CH2]C(=O)O          82.3
tert-butyl       CC(CC(=O)O)CC(C)(C)C    C[CH]CC(C)(C)C + [CH2]C(=O)O    82.5
methylsulfonyl   CC(CC(=O)O)CS(C)(=O)=O  C[CH]CS(C)(=O)=O + [CH2]C(=O)O  83.5
isopropyl        CC(C)CC(C)CC(=O)O       C[CH]CC(C)C + [CH2]C(=O)O       84.2
ethyl            CCCC(C)CC(=O)O          C[CH]CCC + [CH2]C(=O)O          84.4
cyclopropyl      CC(CC(=O)O)CC1CC1       C[CH]CC1CC1 + [CH2]C(=O)O       85.0
aminomethyl      CC(CCN)CC(=O)O          C[CH]CCN + [CH2]C(=O)O          85.0
methoxycarbonyl  COC(=O)CC(C)CC(=O)O     C[CH]CC(=O)OC + [CH2]C(=O)O     85.3
acetoxy          CC(=O)OCC(C)CC(=O)O     C[CH]COC(C)=O + [CH2]C(=O)O     85.7
methoxy          COCC(C)CC(=O)O          C[CH]COC + [CH2]C(=O)O          86.3
carbamoyl        CC(CC(N)=O)CC(=O)O      C[CH]CC(N)=O + [CH2]C(=O)O      86.6
acetamido        CC(=O)NCC(C)CC(=O)O     C[CH]CNC(C)=O + [CH2]C(=O)O     86.7

**Deprotonation enthalpy**

substituent      molecule              product                   deprotonation enthalpy (kcal/mol)
carboxy          O=CCOC(=O)NCC(=O)O    O=C[CH-]OC(=O)NCC(=O)O    333.3
chloro           O=CCOC(=O)NCCl        O=C[CH-]OC(=O)NCCl        342.0
formyl           O=CCNC(=O)OCC=O       O=C[CH-]OC(=O)NCC=O       342.8
trifluoromethyl  O=CCOC(=O)NCC(F)(F)F  O=C[CH-]OC(=O)NCC(F)(F)F  343.0
amino            NCNC(=O)OCC=O         NCNC(=O)O[CH-]C=O         346.2
ethynyl          C#CCNC(=O)OCC=O       C#CCNC(=O)O[CH-]C=O       346.3
mercapto         O=CCOC(=O)NCS         O=C[CH-]OC(=O)NCS         351.4
acetyl           CC(=O)CNC(=O)OCC=O    CC(=O)CNC(=O)O[CH-]C=O    352.6
phenyl           O=CCOC(=O)NCc1ccccc1  O=C[CH-]OC(=O)NCc1ccccc1  354.5
cyclopropyl      O=CCOC(=O)NCC1CC1     O=C[CH-]OC(=O)NCC1CC1     359.3
H                CNC(=O)OCC=O          CNC(=O)O[CH-]C=O          359.6
tert-butyl       CC(C)(C)CNC(=O)OCC=O  CC(C)(C)CNC(=O)O[CH-]C=O  359.7